Electron affinities of radicals (calculated, gas phase, 298.15 K, ±0.5 kcal/mol)

{"radical": "C=C[CH]C(=O)C=CCS(C)(=O)=O", "anion": "C=C[CH-]C(=O)C=CCS(C)(=O)=O", "electron_affinity_kcal_per_mol": 60.3}
{"radical": "C=CCC(=O)C=C[CH]S(C)(=O)=O", "anion": "C=CCC(=O)C=C[CH-]S(C)(=O)=O", "electron_affinity_kcal_per_mol": 67.8}
{"radical": "[CH2]S(=O)(=O)CC=CC(=O)CC=C", "anion": "C=CCC(=O)C=CCS([CH2-])(=O)=O", "electron_affinity_kcal_per_mol": 61.3}